Geometry (computed, isolated molecules, Å, at the energy minimum)

CC(C)COC(=O)CCc1ccccc1, C13H18O2

33
C13H18O2
C 1.166 1.033 2.081
C -1.371 -2.404 0.358
H 2.390 0.413 -3.370
H 1.642 -0.989 1.530
H -0.697 2.187 -2.101
C -1.127 1.443 2.676
C -0.429 -0.788 2.041
H 0.401 2.953 2.665
H -2.432 -0.257 2.602
H -0.721 1.371 -0.532
C 0.810 0.652 -1.896
H 1.416 0.224 -1.094
C -0.025 -0.471 -2.485
H 2.358 1.994 -2.587
H 0.609 -1.261 -2.882
C 0.170 1.912 2.491
C -0.765 -2.228 1.755
H -1.906 2.119 2.999
H -2.293 -1.835 0.259
H 1.156 1.599 -3.811
C 1.734 1.192 -2.979
C -1.421 0.103 2.451
C 0.867 -0.308 1.856
H -0.679 -0.092 -3.269
H 0.135 -2.839 1.825
C -0.071 1.751 -1.319
O 0.743 -2.364 -0.779
H -1.590 -3.458 0.180
H -1.477 -2.597 2.493
O -0.920 -1.035 -1.508
C -0.389 -1.956 -0.693
H 2.177 1.389 1.935
H 0.539 2.548 -0.893

Rotational constants (GHz): 0.762, 0.516, 0.372

CC(C)COC(=O)CCl, C6H11ClO2

20
C6H11ClO2
H -0.010 -1.631 2.857
H 1.059 1.386 0.883
H 1.189 0.354 -3.861
Cl 2.227 1.715 -2.245
H -1.840 0.524 0.388
H -1.529 -0.790 2.566
C -0.040 -0.481 1.026
H -0.176 1.362 2.146
C -1.065 -0.114 -0.031
C 0.585 0.764 1.641
H -1.515 -1.004 -0.467
H 0.738 -1.072 0.539
O -0.482 0.676 -1.087
H 1.339 0.490 2.377
H -1.138 -2.250 1.651
C -0.720 -1.342 2.083
H 0.143 1.706 -3.326
C 0.828 0.925 -3.015
C 0.172 -0.009 -2.028
O 0.235 -1.209 -2.098

Rotational constants (GHz): 2.292, 0.757, 0.639

CC(C)COC(=O)CN, C6H13NO2

22
C6H13NO2
H -1.391 -2.300 -1.377
H 0.037 3.190 1.767
N -0.744 -3.932 -0.250
H -0.486 0.807 1.229
C -0.467 -2.708 -0.967
H 1.460 2.163 1.948
C 0.191 -1.615 -0.147
H -1.768 2.586 0.054
H -1.525 1.207 -1.020
H 0.116 -4.306 0.128
O 0.423 -0.532 -0.902
H 1.284 3.194 0.523
C -1.017 2.001 -0.475
C 0.014 1.441 0.494
C 0.743 2.559 1.228
H -1.325 -3.731 0.553
C 1.036 0.583 -0.227
O 0.471 -1.705 1.021
H -0.536 2.656 -1.205
H 0.177 -2.914 -1.821
H 1.784 0.205 0.466
H 1.522 1.151 -1.019

Rotational constants (GHz): 3.717, 0.758, 0.711

CC(C)COC(=O)COP(=O)(O)O, C6H13O6P

26
C6H13O6P
C -1.734 0.971 0.200
H 0.504 -4.604 -2.706
H -1.322 1.005 2.303
O 1.081 -3.872 -2.936
O 1.070 -1.485 -3.170
H 2.342 -2.027 0.897
H -1.453 1.506 -0.708
O 0.910 0.108 1.261
H 0.963 1.911 2.172
H -2.814 1.047 0.318
H -2.500 3.120 1.734
O 1.242 0.194 -0.965
C 1.211 -0.412 0.080
O -0.638 -2.570 -1.535
H 0.614 -2.360 0.660
H -0.942 3.460 2.487
C -1.032 1.569 1.413
C 1.497 -1.891 0.227
H -1.138 3.623 0.739
O 1.836 -2.485 -1.008
H 0.833 1.991 0.399
H 1.210 -0.649 -2.696
C -1.423 3.029 1.609
C 0.478 1.488 1.296
P 0.696 -2.583 -2.123
H -1.493 -0.082 0.055

Rotational constants (GHz): 1.652, 0.346, 0.325

CC(C)COC(=O)CO[N+](=O)[O-], C6H11NO5

23
C6H11NO5
H -1.445 -1.823 -3.011
C -0.812 -1.341 -1.034
O 1.538 1.047 -3.280
C -1.151 0.245 0.665
H -0.805 -0.286 3.316
O -0.907 -0.050 -0.729
O -0.972 -2.263 -0.280
H 1.982 1.447 1.499
O -0.071 -0.410 -3.206
N 1.192 0.027 -2.764
H 0.567 2.391 1.034
H 0.646 -0.650 1.342
H 0.187 -2.386 -2.592
C -0.194 0.526 2.923
H -1.650 1.213 0.654
C 0.143 0.313 1.452
O 1.757 -0.659 -1.948
H 0.716 0.585 3.518
C -0.518 -1.565 -2.504
H -0.741 1.461 3.061
C 1.052 1.418 0.932
H -1.820 -0.512 1.068
H 1.305 1.272 -0.117

Rotational constants (GHz): 1.413, 0.648, 0.506

CC(C)COC(=O)CS, C6H12O2S

21
C6H12O2S
C 0.583 0.343 -2.647
H -1.982 -0.138 3.100
H -0.050 1.176 -2.952
H 1.463 -1.128 0.369
H 1.173 -1.926 -1.181
H 0.253 -1.409 2.845
H 0.235 -0.555 -3.161
C 0.554 0.144 -1.137
S 0.386 -0.271 3.532
H 1.597 0.548 -2.988
O -1.005 1.935 0.977
C -0.879 -0.121 -0.716
H -1.242 1.438 3.449
H 2.503 -0.780 -1.012
H -1.531 0.695 -1.023
O -1.007 -0.303 0.708
H -1.237 -1.057 -1.141
C -1.037 0.823 1.436
C 1.477 -0.988 -0.711
C -1.128 0.505 2.905
H 0.873 1.070 -0.655

Rotational constants (GHz): 2.328, 0.749, 0.634